# Computed binding of pairs of molecules (gas phase, best geometry found, against the relaxed molecules far apart, ±0.004 eV)

| pair | binding energy (eV) | closest contact |
| --- | --- | --- |
| CC(=N)O with toluene, Cc1ccccc1 | 0.190 | H···C 2.37 Å |
| C=C=CC=O with pyridine, c1ccncc1 | 0.228 | H···N 2.60 Å |
| O[C@@H]([SiH3])S with phenol, Oc1ccccc1 | 0.260 | H···O 2.00 Å |
| COCCCF with c1cnc[nH]1 | 0.332 | F···H 1.95 Å |
| OC[C@@H](Cl)CCl with tetrahydrofuran, C1CCOC1 | 0.350 | H···O 1.79 Å |
| OC[C@@H](F)Cl with formamide, NC=O | 0.370 | O···H 1.95 Å |